# Electron affinities of radicals, calculated (isolated molecules, 298.15 K, from a machine-learned potential, ±0.02 eV)

| radical | anion | electron affinity (eV) |
| --- | --- | --- |
| CS(=O)[C](O)CC(=O)CC1CCC1 | CS(=O)[C-](O)CC(=O)CC1CCC1 | 1.539 |
| [CH2]S(=O)C(O)CC(=O)CC1CCC1 | [CH2-]S(=O)C(O)CC(=O)CC1CCC1 | 2.314 |
| CS(=O)C(O)CC(=O)[CH]C1CCC1 | CS(=O)C(O)CC(=O)[CH-]C1CCC1 | 2.571 |
| CS(=O)C(O)[CH]C(=O)CC1CCC1 | CS(=O)C(O)[CH-]C(=O)CC1CCC1 | 2.777 |